# Geometry (computed, isolated molecules, Å, at the energy minimum)

## C[C@H](NS(=O)(=O)c1ccnnn1)n1nc(OC(=O)O)nc1F, C8H8FN7O5S

30
C[C@H](NS(=O)(=O)c1ccnnn1)n1nc(OC(=O)O)nc1F C8H8FN7O5S
O -0.2516 2.8300 1.4814
H 1.4656 -0.2767 -3.7633
N 0.1396 1.3910 -0.2982
C 1.8801 0.4028 0.5886
N -0.2077 -1.6346 2.4720
N -0.0509 -1.7939 1.1676
S -0.7398 -2.4115 -1.3121
N 1.0857 0.4248 -0.4846
C -2.4030 -2.3072 2.3248
N -1.3643 -1.8922 3.0559
C -2.3204 -2.4883 0.9563
N 1.5534 1.2954 1.4811
H 2.4712 0.7749 -2.7445
N -0.2738 -0.9645 -1.8661
C 1.4721 0.3707 -2.8905
H -1.0204 -0.2905 -1.9695
O -0.5263 4.8896 2.0643
O 1.2252 4.3806 0.7319
C -1.0764 -2.2105 0.4303
H -0.1551 5.7724 1.9646
C 0.4838 1.8586 0.8780
F 2.8713 -0.4373 0.6728
C 0.2580 4.0763 1.3617
H 0.7831 1.1988 -3.0486
H 1.7278 -1.2549 -1.4783
H -3.3126 -2.4909 2.8782
O 0.3777 -3.2816 -1.4210
H -3.1424 -2.8182 0.3406
O -2.0031 -2.6895 -1.9048
C 1.0531 -0.4235 -1.6686

Rotational constants (GHz): 0.402, 0.195, 0.164

## C#CCC(OC)(OC)[C@H]1CO1, C8H12O3

23
C#CCC(OC)(OC)[C@H]1CO1 C8H12O3
H -0.6715 -1.7484 -2.3276
H 1.2704 -0.9534 1.6194
C 0.3733 -1.6143 -2.0492
H -2.0456 -1.0883 -0.0178
O -1.8366 0.3536 -1.5520
O 0.6638 0.7511 -0.4932
H 0.9537 -2.4685 -2.3837
H -0.5840 2.2940 3.5927
H 2.2507 1.0158 0.8239
C -1.4545 -0.2262 -0.3112
C 0.2337 -0.6545 1.4684
C 0.0241 -0.3988 -0.0308
O 0.5302 -1.5645 -0.6341
C -0.0903 0.4987 2.3005
C -0.3528 1.4552 2.9846
C -2.0862 1.0879 -0.3483
H -3.1301 1.1766 -0.0778
H -0.3820 -1.5085 1.7503
H 0.7466 -0.7035 -2.5152
H -1.4621 1.9597 -0.2167
H 2.4385 1.6358 -0.8256
H 2.5544 -0.1115 -0.5258
C 2.0561 0.8123 -0.2308

Rotational constants (GHz): 1.443, 1.028, 0.800

## C#C[C@H](C=C)Sc1nncnc1NC(=O)[C@]12CCNC[C@H]1CCO2, C16H19N5O2S

43
C#C[C@H](C=C)Sc1nncnc1NC(=O)[C@]12CCNC[C@H]1CCO2 C16H19N5O2S
C -1.7494 2.0333 0.7986
H -2.4487 -0.5736 6.2903
H 3.4995 -2.3497 0.2690
C -2.6324 -0.0843 5.3661
H -0.7789 -1.8606 -1.4794
C 0.2845 -2.0822 -1.5717
N -2.6641 3.9986 0.0407
H 5.1394 -2.3976 -1.5813
H 4.8923 -1.2687 0.4393
C -5.2144 -0.1504 2.8391
C 2.2405 -1.0096 -2.4357
S -1.6418 0.7474 1.9869
C 0.8814 -1.5495 -2.8782
N -2.6283 2.9999 0.9446
N 4.4118 -1.6976 -1.5427
C 1.1774 0.8960 -1.1990
C -2.8406 0.4861 4.3259
H -1.8496 4.7552 -1.6642
C -4.3724 0.7739 2.3850
H -3.0418 2.2368 3.1798
H 3.6164 0.6113 -0.4406
H 0.9637 -2.3274 -3.6359
H 2.7932 -3.0230 -1.9112
H -5.0131 -0.7011 3.7473
C -1.8058 3.9400 -0.9565
H -4.5852 1.3309 1.4824
C -3.0835 1.1545 3.0551
H -6.1285 -0.3666 2.3066
C 4.0071 -1.4746 -0.1605
H -0.1679 0.1111 0.0841
H 0.2699 -0.7437 -3.2832
H 0.4282 -3.1550 -1.4530
N 0.0063 0.9499 -0.4555
H 3.6110 -2.3819 -3.3418
C -0.8603 2.0110 -0.3187
O 1.6352 1.8015 -1.8477
C 3.2729 -2.1274 -2.3373
H 2.6122 -0.2078 -3.0695
C 1.8872 -0.4620 -1.0529
O 0.9964 -1.4327 -0.5001
C 3.0750 -0.2776 -0.1175
H 2.7031 -0.1104 0.8953
N -0.8980 2.9775 -1.2019

Rotational constants (GHz): 0.370, 0.128, 0.109

## C#C[C@H](C=C)Sc1nncnc1NC(=O)[C@]12CCNC[C@@H]1CCO2, C16H19N5O2S

43
C#C[C@H](C=C)Sc1nncnc1NC(=O)[C@]12CCNC[C@@H]1CCO2 C16H19N5O2S
C -2.5139 2.3211 -0.9314
C -2.2197 -1.0415 -2.3165
H 2.2114 -1.0585 3.2144
N 2.3936 1.4132 -2.2932
H 4.9954 -0.4658 2.0567
H -3.1303 -2.1950 -0.6955
H -3.0901 -1.3095 -2.9123
H -3.4785 2.3569 -1.4385
C -0.5193 0.8406 -0.6190
C -2.8952 -0.0508 -0.2988
C 2.4857 -3.4101 1.8351
O -2.0777 0.4011 -2.4020
H 4.2935 2.1120 -2.7425
H -2.0073 0.1833 1.6549
C 2.1134 -4.4892 2.2207
H 1.8005 -5.4458 2.5579
C -1.9888 0.9006 -1.0728
H -3.6934 -0.3699 1.6673
H -3.6540 1.9314 2.1873
S 1.5847 -1.4986 0.2605
H -1.3348 -1.5114 -2.7445
N 4.4111 0.7773 -1.2035
C 2.4356 -0.2231 -0.5810
C -2.6869 2.6580 0.5529
H -1.4697 -1.6819 -0.3666
C 2.9038 -2.0830 1.3962
N -3.5203 1.6562 1.2244
N 0.3517 0.5275 -1.6487
H 3.8246 -2.1386 0.8184
H -1.8475 3.0445 -1.4038
O -0.1380 1.0647 0.5088
C 4.1594 -0.4071 2.7391
H -3.8905 0.1383 -0.7136
H -3.1974 3.6172 0.6341
H -0.0175 0.6816 -2.5769
C 1.7357 0.6048 -1.4986
N 3.7455 -0.1018 -0.4412
H 4.2354 0.2696 3.5776
C 3.7241 1.4520 -2.1046
C -2.4129 -1.3886 -0.8307
H -1.6998 2.7591 1.0123
C 3.0604 -1.1316 2.5464
C -2.9821 0.2909 1.1712

Rotational constants (GHz): 0.328, 0.164, 0.139

## C#C[C@H](C=C)Sc1nncnc1NC(=O)[C@@]12CCNC[C@@H]1CCO2, C16H19N5O2S

43
C#C[C@H](C=C)Sc1nncnc1NC(=O)[C@@]12CCNC[C@@H]1CCO2 C16H19N5O2S
H 0.6468 -2.8308 -3.3703
C 2.7262 0.1797 -2.7054
H 1.1413 -0.8664 -4.6294
H -4.0061 -2.9711 3.9074
C -0.3327 -2.4147 -3.0954
C -1.8680 0.0769 3.8699
N 0.5462 1.5145 3.6619
C -2.7018 -1.1175 3.8955
C 0.6445 -0.4584 -1.8552
C -2.5832 1.3390 4.2623
H -1.9449 2.2115 4.2951
H -0.4949 1.0432 -2.9029
H -0.1653 0.2106 -5.1389
O -0.4774 1.1303 -0.4116
C 2.7656 1.6707 3.2021
H -1.0384 -1.9416 -4.9481
N -0.8227 -1.4634 -4.0847
H -0.9965 -0.0592 4.5104
O 2.0166 -0.8398 -1.9745
C 0.1741 -0.4335 -4.3279
C 0.3762 0.4162 -3.0782
C 1.6811 1.2069 -3.1502
S -1.2074 0.2179 2.1522
H 2.2363 -0.3394 0.0504
H 3.2177 -0.3061 -3.5471
H 0.1931 -2.3666 -0.9957
H 1.6482 2.0498 -2.4604
N 1.7665 1.9251 4.0259
C -3.4005 -2.0992 3.8980
C 0.3670 0.9019 2.4990
H 3.4896 0.6151 -2.0602
H 3.7476 1.9742 3.5334
C 1.4729 0.7235 1.6207
H 1.8865 1.5925 -4.1477
C -0.2246 -1.7066 -1.7574
C 0.4402 0.3556 -0.5716
H -4.5187 0.5447 4.5190
C -3.8803 1.4166 4.5486
N 2.6794 1.0828 2.0005
H -1.0403 -3.2383 -3.0143
N 1.3859 0.0878 0.3916
H -4.3259 2.3620 4.8198
H -1.2199 -1.3962 -1.4368

Rotational constants (GHz): 0.363, 0.140, 0.112

## CS(=O)(=O)/C=C/[C@H]1O[C@H]2[C@H](SC[C@@H]2NO)[C@H]1CC(=O)c1cnoc1, C14H18N2O6S2

42
CS(=O)(=O)/C=C/[C@H]1O[C@H]2[C@H](SC[C@@H]2NO)[C@H]1CC(=O)c1cnoc1 C14H18N2O6S2
H 0.3399 0.1256 2.4435
C 1.9504 1.1025 -1.8192
H -4.2892 2.2554 2.7109
H -2.6489 0.2253 0.4840
C -0.0297 0.1980 1.4133
H 0.2652 1.8583 -0.7993
C 0.3586 -1.8899 0.4311
H 0.0572 0.2299 -1.3729
H 1.0321 -5.9835 0.7932
O -2.5488 3.7268 1.1052
O 1.8933 2.2738 -5.2583
H -0.6979 2.2813 1.6693
H 1.7503 -3.5089 3.0549
H 2.2767 -1.2661 -0.4625
C 2.5189 1.8322 -4.1727
O 1.4154 -5.2884 1.3315
H 2.2108 -3.7968 0.3849
O -3.7308 2.5435 -0.7341
C 1.6311 1.5953 -3.1685
O 3.0989 0.8909 -1.4829
C -2.2530 1.1631 0.8477
H 3.5877 1.7284 -4.2323
H -5.3100 3.1360 1.5356
C 1.2970 -2.6724 2.5292
O -0.6232 -1.0361 1.0259
H 0.6392 -2.1299 3.2065
H -0.6071 1.9256 -3.3320
H -0.4315 -3.5519 1.5479
S -3.2580 2.5787 0.6198
C 0.5399 -3.1330 1.2883
N 1.2541 -4.1269 0.4973
C -1.0241 1.3014 1.3372
N 0.5194 2.3479 -4.9938
S 2.6107 -1.5857 1.8960
H -5.1228 1.3677 1.3903
H 1.9344 1.0173 0.9245
H 0.0263 -2.1601 -0.5724
C 1.6649 -1.0805 0.4159
C 0.7781 0.8959 -0.8882
C -4.6369 2.2943 1.6830
C 1.1792 0.3696 0.4829
C 0.3821 1.9455 -3.7606

Rotational constants (GHz): 0.188, 0.147, 0.094